Distorted molecules: computed positions (pm), displacements from the relaxed shape (pm), forces (nN, ±0.014) and work on the way back, half of force times distance (zJ); atoms in the order of the SMILES, hydrogens last

CC#CC/N=C(\Cc1ccc(C)cc1)OC

atom  x (pm)  y (pm)  z (pm)  dx (pm)  dy (pm)  dz (pm)  Fx (nN)  Fy (nN)  Fz (nN)  work (zJ)
C1    -121.1  -18.5   -282.4  16.2     1.3      -7.7     -11.922  -2.309   7.635    127
C2    -70.7   -130.8  -202.7  -3.4     -1.3     6.0      -7.028   11.132   -8.204   20
C3    -0.6    -205.5  -152.6  7.9      11.7     -2.1     6.995    -15.758  8.868    74
C4    54.1    -337.6  -67.5   -11.0    -21.6    3.8      8.768    20.911   -0.759   276
N5    38.1    -311.9  74.6    -19.5    -19.3    1.7      5.128    7.998    1.868    126
C6    95.9    -190.2  111.2   -10.8    -4.8     -8.5     -3.447   -2.231   5.007    -3
C7    152.9   -60.9   56.3    -21.1    10.7     7.8      21.250   -25.764  -2.185   371
C8    88.9    38.9    34.4    3.2      -10.7    7.8      -17.140  31.066   -4.608   212
C9    127.8   159.4   -47.7   -4.1     7.6      8.7      2.653    -13.485  4.381    38
C10   39.2    255.9   -58.9   -16.1    -9.4     20.7     15.072   8.192    -12.650  291
C11   -77.8   280.2   -24.3   -7.6     -0.2     -3.8     -11.603  -2.174   6.486    -32
C12   -153.2  406.3   -40.8   -1.6     1.6      2.4      1.501    4.247    -4.334   3
C13   -124.2  163.5   50.8    -7.9     -14.3    -10.7    -3.630   10.015   0.359    59
C14   -36.9   78.7    99.7    2.7      14.8     14.7     3.044    -11.586  -1.335   91
O15   100.7   -143.8  249.0   -1.9     17.6     -3.4     -2.101   -8.784   -0.253   75
C16   44.7    -266.2  337.1   7.3      -5.4     6.0      -6.045   9.043    -7.449   69
H17   -247.2  -42.9   -313.0  -5.7     2.6      -20.2    4.970    -0.152   1.183    26
H18   -92.3   -5.1    -375.6  -1.6     -9.1     -5.4     3.710    1.807    -6.028   -5
H19   -160.4  63.6    -215.9  -26.6    -5.5     -4.1     2.592    -0.166   -1.441   31
H20   25.2    -422.1  -92.8   1.0      -6.9     -2.9     -4.663   -11.866  -4.291   -45
H21   170.5   -308.3  -110.3  1.1      10.4     -6.0     -3.999   -3.071   2.478    26
H22   210.4   -101.0  -45.0   -0.6     4.9      3.0      -2.229   1.492    2.061    -7
H23   258.1   -45.6   102.7   -2.0     -3.5     -6.0     -2.703   -0.259   0.471    -2
H24   219.6   127.3   -99.3   -9.0     -14.8    4.8      -0.456   2.651    -0.666   19
H25   93.1    330.5   -140.5  -0.1     -12.4    4.3      -2.453   -1.321   3.110    -15
H26   -101.4  503.5   6.7     17.1     18.2     -15.7    -2.081   -3.899   -0.910   46
H27   -153.8  437.6   -156.9  -11.8    -2.2     -11.1    0.011    -1.202   3.739    19
H28   -257.3  392.3   -15.6   -0.2     5.6      7.4      -0.234   0.574    0.719    -4
H29   -215.4  185.6   106.1   -1.6     -0.7     -1.6     -0.598   -1.367   -0.469   -1
H30   -82.8   -14.9   136.8   -4.0     -0.7     -12.0    0.090    1.329    1.684    11
H31   40.3    -236.0  430.4   -2.9     -11.0    -3.0     0.724    2.938    7.183    28
H32   -61.7   -265.0  302.7   4.6      7.2      2.7      1.630    -1.361   0.238    1
H33   95.1    -348.7  324.9   7.8      8.1      4.3      4.191    -6.634   -1.888   15

Sum of the work: 1938 zJ. Energy above the relaxed shape: 1908 zJ

COc1ccc(COCOCO)cc1

atom  x (pm)  y (pm)  z (pm)  dx (pm)  dy (pm)  dz (pm)  Fx (nN)  Fy (nN)  Fz (nN)  work (zJ)
C1    -326.4  361.7   75.5    0.0      0.0      0.0      -0.013   0.016    -0.006   0
O2    -338.9  224.4   43.7    0.0      0.0      0.0      0.023    -0.006   -0.002   0
C3    -226.4  160.0   3.1     0.0      0.0      0.0      -0.012   0.051    0.024    0
C4    -101.8  221.0   -11.5   0.0      0.0      0.0      -0.073   -0.020   -0.003   0
C5    6.9     145.0   -53.6   0.0      0.0      0.0      0.169    -0.018   -0.036   0
C6    -6.0    9.2     -81.1   0.0      0.0      0.0      -0.194   -0.622   -0.004   0
C7    113.2   -71.5   -123.9  0.0      0.0      0.0      -1.153   -5.317   -0.761   0
O8    218.0   -71.6   -25.8   0.0      0.0      0.0      -0.591   -0.250   -0.700   0
C9    180.6   -133.6  94.5    0.0      0.0      0.0      -0.122   -0.172   0.222    0
O10   160.3   -271.4  81.2    0.0      0.0      0.0      0.108    0.056    0.062    0
C11   278.5   -341.8  50.8    0.0      0.0      0.0      -0.028   0.012    -0.038   0
O12   313.4   -335.8  -84.3   0.0      0.0      0.0      0.026    -0.012   0.064    0
C13   -131.3  -50.1   -65.5   0.0      0.0      0.0      -0.071   0.094    0.054    0
C14   -240.8  24.1    -24.2   0.0      0.0      0.0      0.017    -0.041   -0.026   0
H15   -295.9  419.8   -11.6   0.0      0.0      0.0      0.003    -0.006   0.001    0
H16   -424.9  393.9   107.8   0.0      0.0      0.0      0.007    -0.005   -0.011   0
H17   -254.8  377.1   156.3   0.0      0.0      0.0      0.002    -0.001   0.006    0
H18   -88.5   326.0   9.0     0.0      0.0      0.0      0.016    0.017    -0.001   0
H19   103.6   192.4   -64.1   0.0      0.0      0.0      -0.022   0.001    -0.001   0
H20   74.8    -205.1  -152.5  -8.9     -30.9    -6.6     1.878    6.667    1.319    116
H21   159.4   -28.8   -212.7  0.0      0.0      0.0      -0.045   -0.428   -0.102   0
H22   262.6   -113.2  163.7   0.0      0.0      0.0      0.007    0.006    -0.014   0
H23   86.8    -92.9   132.2   0.0      0.0      0.0      0.023    -0.003   -0.025   0
H24   259.2   -446.0  73.5    0.0      0.0      0.0      -0.006   -0.009   0.003    0
H25   359.4   -303.1  113.9   0.0      0.0      0.0      0.021    0.006    0.014    0
H26   331.2   -243.4  -104.1  0.0      0.0      0.0      -0.019   -0.021   -0.030   0
H27   -142.8  -155.9  -85.0   0.0      0.0      0.0      0.042    0.000    -0.012   0
H28   -338.0  -21.4   -11.6   0.0      0.0      0.0      0.005    0.007    -0.001   0

Sum of the work: 116 zJ. Energy above the relaxed shape: 157 zJ

C#CC[C@@H]1C=CCC[C@H]1C#N

atom  x (pm)  y (pm)  z (pm)  dx (pm)  dy (pm)  dz (pm)  Fx (nN)  Fy (nN)  Fz (nN)  work (zJ)
C1    -129.4  -298.3  -45.8   2.4      -0.6     -1.1     0.666    -3.288   -0.081   -2
C2    -164.9  -183.5  -43.2   0.3      -1.6     -1.3     -0.076   1.955    -0.052   2
C3    -199.2  -38.6   -38.8   2.9      2.0      -1.9     -1.511   -1.612   1.634    5
C4    -80.2   54.1    -24.8   -0.3     1.9      2.8      1.061    -0.490   -3.024   5
C5    9.8     36.2    -149.3  1.1      -1.7     -1.1     -0.723   1.162    2.978    3
C6    142.5   34.5    -141.2  0.6      -0.6     2.2      0.631    -0.285   -1.284   1
C7    221.9   47.0    -14.9   1.7      -2.3     1.4      0.674    0.456    0.969    -1
C8    132.0   103.3   98.6    -1.8     1.0      1.3      1.949    -0.887   -1.433   3
C9    1.3     31.1    99.2    0.7      4.2      -1.5     -1.219   -3.123   1.742    8
C10   -78.9   64.6    217.6   -0.5     -0.3     -0.5     1.605    -0.285   -2.068   0
N11   -140.0  98.0    308.2   1.6      0.6      -1.2     -1.548   0.658    2.207    2
H12   -102.7  -406.2  -48.7   1.0      -6.2     -0.9     -0.626   2.711    0.080    9
H13   -258.4  -12.9   -126.4  0.7      2.3      0.0      0.205    0.059    -0.291   0
H14   -267.8  -22.7   47.3    -0.2     0.5      -1.4     0.577    -0.196   -0.650   0
H15   -121.6  154.5   -25.2   -2.8     0.1      -1.6     0.099    0.528    0.086    0
H16   -43.6   32.4    -241.2  -2.0     4.3      2.6      -0.118   -0.250   -1.121   2
H17   197.0   23.4    -234.7  -0.6     1.8      0.6      0.113    -0.071   0.298    0
H18   265.9   -53.1   14.3    3.0      -5.4     3.3      -0.664   1.722    -0.454   6
H19   306.6   119.9   -28.8   1.8      3.8      3.8      -1.092   -1.418   0.006    4
H20   116.1   208.1   81.1    2.6      -0.4     -1.3     -0.214   0.920    -0.107   0
H21   184.2   92.6    191.8   -0.7     0.7      -1.1     0.132    -0.038   0.876    1
H22   18.0    -81.0   107.6   -2.6     -0.6     -0.2     0.080    1.776    -0.308   1

Sum of the work: 49 zJ. Energy above the relaxed shape: 50 zJ